**Geometry, computed (isolated molecules, Å, at the energy minimum)**

21
C7H11NO2
O -1.020 -0.987 4.787
C -1.002 -0.164 3.719
C -0.410 -0.621 0.166
H -0.471 1.215 -1.014
N 0.476 -0.329 -2.023
H -0.812 -0.439 5.554
H -2.429 -1.115 2.521
H -0.066 -1.648 0.150
H -1.368 0.920 1.219
H 2.414 1.264 -4.289
H 0.236 0.107 -4.024
C -0.133 0.171 -1.023
C -1.357 -0.903 2.455
C -1.049 -0.116 1.226
C 2.218 0.651 -3.410
H 2.722 1.101 -2.556
O -0.754 1.008 3.805
C 0.724 0.548 -3.153
H -0.853 -1.868 2.454
H 2.641 -0.339 -3.571
H 0.292 1.544 -2.994
SMILES: CC/N=C/C=C/CC(=O)O